Calculated positions (Å) and forces (eV/Å, ±0.009), distorted molecules. Atoms in the order of the SMILES, hydrogens last

C[S@@](=O)/C=C/C=C\C=C\c1ccc(N)cc1:

Energy above the relaxed shape: 2.395 eV

atom x y z Fx Fy Fz
C1 -5.232 -3.052 -0.014 0.926 -0.509 -0.454
S2 -3.518 -3.749 -0.506 -2.457 -0.703 2.184
O3 -3.009 -2.835 -1.490 0.963 1.399 -1.781
C4 -2.814 -3.299 1.043 1.171 0.501 -0.900
C5 -1.787 -2.423 1.035 -0.416 0.397 -1.267
C6 -1.092 -2.040 2.202 2.729 2.764 -0.153
C7 -0.076 -1.063 2.256 -1.346 -1.484 0.108
C8 0.398 -0.306 1.147 -0.316 0.066 -1.401
C9 1.327 0.674 1.235 1.589 0.159 1.876
C10 1.876 1.477 0.139 1.406 1.382 1.258
C11 2.897 2.498 0.397 -2.451 -2.871 6.534
C12 3.387 3.319 -0.448 2.245 4.024 -5.468
C13 2.995 3.164 -1.833 -0.483 0.739 -2.011
N14 3.432 4.041 -2.845 0.704 3.203 8.036
C15 2.077 2.260 -2.283 -0.370 -2.240 8.030
C16 1.497 1.394 -1.140 1.796 2.006 -4.416
H17 -5.616 -3.556 0.877 0.182 0.094 -0.114
H18 -5.075 -1.974 0.144 -0.095 -0.483 -0.122
H19 -5.869 -3.275 -0.872 0.009 0.232 0.125
H20 -3.068 -3.853 1.906 -0.455 -0.513 0.756
H21 -1.515 -1.916 0.072 -0.420 -0.755 0.927
H22 -1.327 -2.409 3.147 -0.662 -1.041 1.260
H23 0.394 -0.865 3.222 -0.233 -0.051 -0.194
H24 -0.059 -0.548 0.150 0.547 0.452 1.016
H25 1.854 0.852 2.279 -1.273 -0.312 -2.109
H26 3.142 2.690 1.496 -0.230 -0.563 -1.446
H27 4.088 4.211 -0.290 -1.032 -1.641 0.349
H28 4.292 4.472 -2.558 0.252 0.337 -0.427
H29 3.463 3.705 -3.673 0.214 -2.825 -6.718
H30 1.774 2.061 -3.220 -0.825 -0.278 -3.093
H31 0.938 0.609 -1.505 -1.669 -1.486 -0.388

Bond to hydrogen, length, relaxed length, force on H away from its neighbour:
C1–H17 1.093 1.089 -0.200
C1–H18 1.101 1.088 -0.504
C1–H19 1.092 1.088 -0.151
C4–H20 1.057 1.084 0.996
C5–H21 1.122 1.084 -1.239
C6–H22 1.041 1.083 1.662
C7–H23 1.092 1.084 -0.281
C8–H24 1.123 1.082 -1.222
C9–H25 1.183 1.086 -2.475
C11–H26 1.142 1.083 -1.535
C12–H27 1.145 1.083 -1.861
N14–H28 1.004 1.007 0.238
N14–H29 0.894 1.005 7.290
C15–H30 1.005 1.082 3.189
C16–H31 1.031 1.082 2.175

Cc1ccc(/C=C\C=C/Br)cc1:

Energy above the relaxed shape: 1.467 eV

atom x y z Fx Fy Fz
C1 2.778 2.458 1.138 -2.293 1.071 3.030
C2 1.631 1.779 0.505 -0.444 -2.278 -1.686
C3 1.848 0.856 -0.562 -4.525 1.752 2.102
C4 0.733 0.204 -1.171 5.758 -0.554 -1.071
C5 -0.486 0.260 -0.720 -4.208 3.143 3.101
C6 -1.632 -0.312 -1.386 -1.433 -5.459 1.019
C7 -2.064 -1.638 -1.013 -0.288 3.025 -2.427
C8 -1.425 -2.402 -0.004 -2.359 -2.442 -0.542
C9 -1.832 -3.664 0.368 0.582 3.109 -1.259
Br10 -3.246 -4.537 -0.424 -0.426 -0.510 -0.066
C11 -0.786 1.136 0.431 4.035 -0.873 -2.119
C12 0.320 1.847 0.990 -2.390 -0.460 0.255
H13 3.140 1.819 1.969 0.035 0.531 -0.390
H14 3.550 2.700 0.497 1.560 0.340 -1.398
H15 2.361 3.429 1.593 0.930 -1.292 -0.452
H16 2.788 0.772 -0.899 3.167 -0.591 -1.460
H17 1.024 -0.447 -1.987 -0.413 -0.025 -0.220
H18 -2.133 0.101 -2.226 -0.189 0.727 -0.461
H19 -2.910 -2.123 -1.586 1.033 0.811 0.764
H20 -0.620 -1.964 0.461 1.764 0.688 1.276
H21 -1.332 -4.102 1.158 0.619 -1.346 1.304
H22 -1.792 1.190 0.716 -1.034 0.334 0.801
H23 0.037 2.424 1.867 0.517 0.297 -0.101

Bond to hydrogen, length, relaxed length, force on H away from its neighbour:
C1–H13 1.109 1.091 -0.587
C1–H14 1.032 1.088 2.115
C1–H15 1.151 1.088 -1.606
C3–H16 1.002 1.083 3.511
C4–H17 1.084 1.082 0.070
C6–H18 1.062 1.085 0.737
C7–H19 1.131 1.082 -1.507
C8–H20 1.028 1.084 2.252
C9–H21 1.032 1.078 1.869
C11–H22 1.047 1.081 1.229
C12–H23 1.087 1.083 -0.058